**Calculated conformers (gas phase, atoms numbered as in the SMILES, hydrogens last, machine-learned potential, ±0.4 kJ/mol)**

CO/C=C\[C@H](C=O)B(O)O:

conformer,shape,ΔE (kJ/mol)
1,C1-O2-C3-C4 155°; C3-C4-C5-C6 66°; C4-C5-C6-O7 -172°; C4-C5-B8-O9 -27°; C5-B8-O9-H18 -177°; hydrogen bond O10-H···O7 1.91 Å,0.00
2,C1-O2-C3-C4 -178°; C3-C4-C5-C6 -62°; C4-C5-C6-O7 -177°; C4-C5-B8-O9 163°; C5-B8-O9-H18 -5°; hydrogen bond O9-H···O7 1.96 Å,0.42
3,C1-O2-C3-C4 163°; C3-C4-C5-C6 -161°; C4-C5-C6-O7 136°; C4-C5-B8-O9 -62°; C5-B8-O9-H18 3°,5.47

O=C(O)[C@H]1CCC[C@@H](O)N1:

conformer,shape,ΔE (kJ/mol)
1,O1-C2-O3-H11 0°; O1-C2-C4-C5 -149°; C7-C8-O9-H20 156°; C2 on C4 axial; O9 on C8 axial; hydrogen bond O9-H···O1 2.17 Å,0.00
2,O1-C2-O3-H11 0°; O1-C2-C4-C5 19°; C7-C8-O9-H20 174°; C2 on C4 axial; O9 on C8 axial,3.27
3,O1-C2-O3-H11 1°; O1-C2-C4-C5 -94°; C7-C8-O9-H20 173°; C2 on C4 equatorial; O9 on C8 equatorial,3.87
4,O1-C2-O3-H11 -178°; O1-C2-C4-C5 30°; C7-C8-O9-H20 179°; C2 on C4 equatorial; O9 on C8 equatorial; hydrogen bond O3-H···N10 1.98 Å,5.02
5,O1-C2-O3-H11 1°; O1-C2-C4-C5 90°; C7-C8-O9-H20 173°; C2 on C4 equatorial; O9 on C8 equatorial,7.67

CC(=O)[SiH2]CB(O)O:

conformer,shape,ΔE (kJ/mol)
1,C1-C2-Si4-C5 -162°; C2-Si4-C5-B6 -69°; Si4-C5-B6-O7 -118°; C5-B6-O7-H16 179°; C5-B6-O8-H17 -4°; hydrogen bond O8-H···O3 1.87 Å,0.00
2,C1-C2-Si4-C5 35°; C2-Si4-C5-B6 64°; Si4-C5-B6-O7 -77°; C5-B6-O7-H16 178°; C5-B6-O8-H17 2°,22.13
3,C1-C2-Si4-C5 17°; C2-Si4-C5-B6 177°; Si4-C5-B6-O7 -90°; C5-B6-O7-H16 177°; C5-B6-O8-H17 1°,26.73
4,C1-C2-Si4-C5 -170°; C2-Si4-C5-B6 -172°; Si4-C5-B6-O7 -86°; C5-B6-O7-H16 -2°; C5-B6-O8-H17 3°,30.89

CN(C)CC(=O)Nc1cccc(Br)c1:

conformer,shape,ΔE (kJ/mol)
1,C1-N2-C4-C5 77°; N2-C4-C5-O6 -157°; C4-C5-N7-C8 179°; C5-N7-C8-C9 -2°; hydrogen bond N7-H···N2 2.13 Å,0.00
2,C1-N2-C4-C5 77°; N2-C4-C5-O6 -157°; C4-C5-N7-C8 179°; C5-N7-C8-C9 179°; hydrogen bond N7-H···N2 2.14 Å,0.67
3,C1-N2-C4-C5 -61°; N2-C4-C5-O6 -73°; C4-C5-N7-C8 -177°; C5-N7-C8-C9 1°,23.09